## Deprotonation enthalpies (calculated, isolated molecules, 298.15 K, machine-learned potential, ±0.4 kcal/mol)

### CC(C)C=CCOO

| ion formed | atom | deprotonation enthalpy (kcal/mol) |
| --- | --- | --- |
| CC(C)C=CCO[O-] | O | 369.0 |

### CCC=CCOO

| ion formed | atom | deprotonation enthalpy (kcal/mol) |
| --- | --- | --- |
| CCC=CCO[O-] | O | 369.4 |